Conformers (computed, isolated molecules, atoms numbered as in the SMILES, hydrogens last, ±0.1 kcal/mol)

**CC#C/C=C/O**

conformer,shape,relative energy (kcal/mol)
1,C4-C5-O6-H12 0°,0.00
2,C4-C5-O6-H12 -180°,0.90

**CC#C/C=C\O**

conformer,shape,relative energy (kcal/mol)
1,C4-C5-O6-H12 0°,0.00
2,C4-C5-O6-H12 180°,4.55

**CC(=O)/C=C\CC(C)=O**

conformer,shape,relative energy (kcal/mol)
1,C1-C2-C4-C5 -179°; C4-C5-C6-C7 179°; C5-C6-C7-C8 -179°,0.00
2,C1-C2-C4-C5 -179°; C4-C5-C6-C7 -69°; C5-C6-C7-C8 157°,0.25
3,C1-C2-C4-C5 161°; C4-C5-C6-C7 106°; C5-C6-C7-C8 -93°,0.63
4,C1-C2-C4-C5 164°; C4-C5-C6-C7 103°; C5-C6-C7-C8 -83°,0.64
5,C1-C2-C4-C5 3°; C4-C5-C6-C7 93°; C5-C6-C7-C8 72°,3.73

**CC(=O)/C=C/CCO**

conformer,shape,relative energy (kcal/mol)
1,C1-C2-C4-C5 -2°; C4-C5-C6-C7 -109°; C5-C6-C7-O8 66°; C6-C7-O8-H18 -53°,0.00
2,C1-C2-C4-C5 -1°; C4-C5-C6-C7 121°; C5-C6-C7-O8 62°; C6-C7-O8-H18 -178°,0.10
3,C1-C2-C4-C5 -180°; C4-C5-C6-C7 105°; C5-C6-C7-O8 -65°; C6-C7-O8-H18 57°,0.12
4,C1-C2-C4-C5 -1°; C4-C5-C6-C7 116°; C5-C6-C7-O8 177°; C6-C7-O8-H18 177°,0.81
5,C1-C2-C4-C5 0°; C4-C5-C6-C7 124°; C5-C6-C7-O8 -58°; C6-C7-O8-H18 -60°,0.93

**CC(=O)/C=C\CN**

conformer,shape,relative energy (kcal/mol)
1,C1-C2-C4-C5 163°; C4-C5-C6-N7 79°; C5-C6-N7-H15 -64°,0.00
2,C1-C2-C4-C5 173°; C4-C5-C6-N7 -169°; C5-C6-N7-H15 72°,0.12
3,C1-C2-C4-C5 166°; C4-C5-C6-N7 -160°; C5-C6-N7-H15 71°,0.15
4,C1-C2-C4-C5 158°; C4-C5-C6-N7 87°; C5-C6-N7-H15 -74°,0.20

**CC(=O)/C=C/O**

conformer,shape,relative energy (kcal/mol)
1,C1-C2-C4-C5 0°; C4-C5-O6-H12 0°,0.00
2,C1-C2-C4-C5 179°; C4-C5-O6-H12 0°,0.27
3,C1-C2-C4-C5 -180°; C4-C5-O6-H12 -180°,0.80
4,C1-C2-C4-C5 0°; C4-C5-O6-H12 -180°,1.59